Conformers, computed (isolated molecules, atoms numbered as in the SMILES, hydrogens last, from a machine-learned potential, ±0.4 kJ/mol)

COC[C@H](C=O)/C=C/CCl:

| conformer | shape | ΔE (kJ/mol) |
| --- | --- | --- |
| 1 | C1-O2-C3-C4 -179°; O2-C3-C4-C5 -55°; C3-C4-C5-O6 -101°; C3-C4-C7-C8 -106°; C7-C8-C9-Cl10 -117° | 0.0 |
| 2 | C1-O2-C3-C4 180°; O2-C3-C4-C5 -175°; C3-C4-C5-O6 -7°; C3-C4-C7-C8 -131°; C7-C8-C9-Cl10 -118° | 0.8 |
| 3 | C1-O2-C3-C4 -176°; O2-C3-C4-C5 67°; C3-C4-C5-O6 46°; C3-C4-C7-C8 -125°; C7-C8-C9-Cl10 -117° | 0.9 |
| 4 | C1-O2-C3-C4 -178°; O2-C3-C4-C5 61°; C3-C4-C5-O6 78°; C3-C4-C7-C8 -124°; C7-C8-C9-Cl10 118° | 0.9 |
| 5 | C1-O2-C3-C4 180°; O2-C3-C4-C5 -60°; C3-C4-C5-O6 -134°; C3-C4-C7-C8 -4°; C7-C8-C9-Cl10 117° | 3.5 |

COC[C@H](C=O)/C=C\CCl:

| conformer | shape | ΔE (kJ/mol) |
| --- | --- | --- |
| 1 | C1-O2-C3-C4 -179°; O2-C3-C4-C5 -170°; C3-C4-C5-O6 -3°; C3-C4-C7-C8 -98°; C7-C8-C9-Cl10 -107° | 0.0 |
| 2 | C1-O2-C3-C4 -179°; O2-C3-C4-C5 -170°; C3-C4-C5-O6 -4°; C3-C4-C7-C8 -101°; C7-C8-C9-Cl10 -96° | 0.1 |
| 3 | C1-O2-C3-C4 180°; O2-C3-C4-C5 -58°; C3-C4-C5-O6 -109°; C3-C4-C7-C8 -79°; C7-C8-C9-Cl10 108° | 0.9 |
| 4 | C1-O2-C3-C4 179°; O2-C3-C4-C5 60°; C3-C4-C5-O6 125°; C3-C4-C7-C8 -153°; C7-C8-C9-Cl10 104° | 1.2 |
| 5 | C1-O2-C3-C4 -178°; O2-C3-C4-C5 60°; C3-C4-C5-O6 82°; C3-C4-C7-C8 -131°; C7-C8-C9-Cl10 -114° | 5.0 |

COC[C@H](C=O)/C=C/N(C)C:

| conformer | shape | ΔE (kJ/mol) |
| --- | --- | --- |
| 1 | C1-O2-C3-C4 172°; O2-C3-C4-C5 -68°; C3-C4-C5-O6 -26°; C3-C4-C7-C8 -120°; C7-C8-N9-C10 148° | 0.0 |
| 2 | C1-O2-C3-C4 -178°; O2-C3-C4-C5 -171°; C3-C4-C5-O6 -8°; C3-C4-C7-C8 -127°; C7-C8-N9-C10 -8° | 0.7 |
| 3 | C1-O2-C3-C4 -179°; O2-C3-C4-C5 -171°; C3-C4-C5-O6 -7°; C3-C4-C7-C8 -116°; C7-C8-N9-C10 9° | 1.8 |
| 4 | C1-O2-C3-C4 178°; O2-C3-C4-C5 -55°; C3-C4-C5-O6 -91°; C3-C4-C7-C8 -110°; C7-C8-N9-C10 -145° | 3.9 |
| 5 | C1-O2-C3-C4 -177°; O2-C3-C4-C5 54°; C3-C4-C5-O6 109°; C3-C4-C7-C8 18°; C7-C8-N9-C10 -148° | 6.4 |

COC/C=C\[C@H](C=O)C1CC1:

| conformer | shape | ΔE (kJ/mol) |
| --- | --- | --- |
| 1 | C1-O2-C3-C4 71°; O2-C3-C4-C5 -121°; C4-C5-C6-C7 -100°; C5-C6-C7-O8 -114°; C5-C6-C9-C10 -152° | 0.0 |
| 2 | C1-O2-C3-C4 70°; O2-C3-C4-C5 59°; C4-C5-C6-C7 -99°; C5-C6-C7-O8 -111°; C5-C6-C9-C10 -151° | 0.1 |
| 3 | C1-O2-C3-C4 178°; O2-C3-C4-C5 26°; C4-C5-C6-C7 -93°; C5-C6-C7-O8 -115°; C5-C6-C9-C10 -79° | 1.1 |
| 4 | C1-O2-C3-C4 -174°; O2-C3-C4-C5 -125°; C4-C5-C6-C7 -97°; C5-C6-C7-O8 -114°; C5-C6-C9-C10 -149° | 1.7 |
| 5 | C1-O2-C3-C4 -72°; O2-C3-C4-C5 120°; C4-C5-C6-C7 -119°; C5-C6-C7-O8 -113°; C5-C6-C9-C10 -84° | 2.3 |

COC/C=C/[C@H](C=O)C1CCC1:

| conformer | shape | ΔE (kJ/mol) |
| --- | --- | --- |
| 1 | C1-O2-C3-C4 179°; O2-C3-C4-C5 -2°; C4-C5-C6-C7 -115°; C5-C6-C7-O8 -116°; C5-C6-C9-C10 -171° | 0.0 |
| 2 | C1-O2-C3-C4 177°; O2-C3-C4-C5 124°; C4-C5-C6-C7 -113°; C5-C6-C7-O8 -113°; C5-C6-C9-C10 -66° | 0.8 |
| 3 | C1-O2-C3-C4 -178°; O2-C3-C4-C5 -126°; C4-C5-C6-C7 -113°; C5-C6-C7-O8 -113°; C5-C6-C9-C10 -172° | 0.9 |
| 4 | C1-O2-C3-C4 81°; O2-C3-C4-C5 9°; C4-C5-C6-C7 -116°; C5-C6-C7-O8 -114°; C5-C6-C9-C10 -66° | 2.4 |
| 5 | C1-O2-C3-C4 -82°; O2-C3-C4-C5 -10°; C4-C5-C6-C7 -112°; C5-C6-C7-O8 -114°; C5-C6-C9-C10 -171° | 2.7 |

COC/C=C/[C@H](C=O)P(C)C:

| conformer | shape | ΔE (kJ/mol) |
| --- | --- | --- |
| 1 | C1-O2-C3-C4 -73°; O2-C3-C4-C5 120°; C4-C5-C6-C7 -143°; C5-C6-C7-O8 -22°; C5-C6-P9-C10 40° | 0.0 |
| 2 | C1-O2-C3-C4 70°; O2-C3-C4-C5 -121°; C4-C5-C6-C7 -142°; C5-C6-C7-O8 -21°; C5-C6-P9-C10 42° | 0.1 |
| 3 | C1-O2-C3-C4 -81°; O2-C3-C4-C5 -7°; C4-C5-C6-C7 -136°; C5-C6-C7-O8 -17°; C5-C6-P9-C10 43° | 2.7 |
| 4 | C1-O2-C3-C4 71°; O2-C3-C4-C5 -121°; C4-C5-C6-C7 -147°; C5-C6-C7-O8 -30°; C5-C6-P9-C10 162° | 3.7 |
| 5 | C1-O2-C3-C4 -82°; O2-C3-C4-C5 -6°; C4-C5-C6-C7 -143°; C5-C6-C7-O8 -29°; C5-C6-P9-C10 60° | 6.7 |